## Calculated conformers (isolated molecules, atoms numbered as in the SMILES, hydrogens last, ±0.4 kJ/mol)

### CS(=O)(=O)c1ncc2c(n1)[C@@](N)(/C=N/O)CC2

| conformer | shape | energy above the lowest (kJ/mol) |
| --- | --- | --- |
| 1 | C1-S2-C5-N6 0°; C9-C11-N12-H22 165°; C9-C11-C13-N14 117°; C13-N14-O15-H25 -179° | 0.0 |
| 2 | C1-S2-C5-N6 3°; C9-C11-N12-H22 57°; C9-C11-C13-N14 104°; C13-N14-O15-H25 -178° | 2.0 |
| 3 | C1-S2-C5-N6 -12°; C9-C11-N12-H22 63°; C9-C11-C13-N14 -131°; C13-N14-O15-H25 -176° | 2.9 |
| 4 | C1-S2-C5-N6 -176°; C9-C11-N12-H22 63°; C9-C11-C13-N14 -127°; C13-N14-O15-H25 -179° | 4.2 |
| 5 | C1-S2-C5-N6 172°; C9-C11-N12-H22 57°; C9-C11-C13-N14 103°; C13-N14-O15-H25 -178° | 6.4 |

### CS(=O)(=O)c1ncc2c(n1)[C@@](N)(/C=N\O)CC2

| conformer | shape | energy above the lowest (kJ/mol) |
| --- | --- | --- |
| 1 | C1-S2-C5-N6 3°; C9-C11-N12-H22 177°; C9-C11-C13-N14 177°; C13-N14-O15-H25 179° | 0.0 |
| 2 | C1-S2-C5-N6 3°; C9-C11-N12-H22 -59°; C9-C11-C13-N14 58°; C13-N14-O15-H25 -178° | 3.6 |
| 3 | C1-S2-C5-N6 -170°; C9-C11-N12-H22 178°; C9-C11-C13-N14 177°; C13-N14-O15-H25 -179°; hydrogen bond N12-H···O15 2.29 Å | 4.3 |
| 4 | C1-S2-C5-N6 -11°; C9-C11-N12-H22 50°; C9-C11-C13-N14 177°; C13-N14-O15-H25 179°; hydrogen bond N12-H···O15 2.25 Å | 5.8 |
| 5 | C1-S2-C5-N6 166°; C9-C11-N12-H22 55°; C9-C11-C13-N14 49°; C13-N14-O15-H25 -178° | 6.6 |

### C[C@@H](S)[C@@H]1NC[C@@H](S(=O)(=O)c2ccco2)CCS1

| conformer | shape | energy above the lowest (kJ/mol) |
| --- | --- | --- |
| 1 | C1-C2-S3-H23 -170°; C1-C2-C4-N5 -61°; C6-C7-S8-O9 -48°; C7-S8-C11-C12 110° | 0.0 |
| 2 | C1-C2-S3-H23 -160°; C1-C2-C4-N5 -170°; C6-C7-S8-O9 -178°; C7-S8-C11-C12 116° | 6.2 |
| 3 | C1-C2-S3-H23 62°; C1-C2-C4-N5 66°; C6-C7-S8-O9 179°; C7-S8-C11-C12 108° | 7.5 |
| 4 | C1-C2-S3-H23 -67°; C1-C2-C4-N5 178°; C6-C7-S8-O9 -180°; C7-S8-C11-C12 110° | 10.0 |
| 5 | C1-C2-S3-H23 62°; C1-C2-C4-N5 66°; C6-C7-S8-O9 70°; C7-S8-C11-C12 100° | 12.1 |

### C[C@@H](S)[C@@H]1NC[C@H](S(=O)(=O)c2ccco2)CCS1

| conformer | shape | energy above the lowest (kJ/mol) |
| --- | --- | --- |
| 1 | C1-C2-S3-H23 42°; C1-C2-C4-N5 -65°; C6-C7-S8-O9 -74°; C7-S8-C11-C12 116°; hydrogen bond N5-H···O9 2.22 Å | 0.0 |
| 2 | C1-C2-S3-H23 -170°; C1-C2-C4-N5 -63°; C6-C7-S8-O9 -75°; C7-S8-C11-C12 -99° | 4.3 |
| 3 | C1-C2-S3-H23 175°; C1-C2-C4-N5 -177°; C6-C7-S8-O9 55°; C7-S8-C11-C12 118° | 6.6 |
| 4 | C1-C2-S3-H23 66°; C1-C2-C4-N5 70°; C6-C7-S8-O9 -174°; C7-S8-C11-C12 105° | 9.1 |
| 5 | C1-C2-S3-H23 170°; C1-C2-C4-N5 -180°; C6-C7-S8-O9 -74°; C7-S8-C11-C12 115° | 9.6 |

### C[C@@H](S)[C@H]1NC[C@H](S(=O)(=O)c2ccco2)CCS1

| conformer | shape | energy above the lowest (kJ/mol) |
| --- | --- | --- |
| 1 | C1-C2-S3-H23 58°; C1-C2-C4-N5 170°; C6-C7-S8-O9 56°; C7-S8-C11-C12 106° | 0.0 |
| 2 | C1-C2-S3-H23 62°; C1-C2-C4-N5 174°; C6-C7-S8-O9 171°; C7-S8-C11-C12 102° | 10.2 |
| 3 | C1-C2-S3-H23 -134°; C1-C2-C4-N5 173°; C6-C7-S8-O9 67°; C7-S8-C11-C12 -98° | 10.9 |
| 4 | C1-C2-S3-H23 72°; C1-C2-C4-N5 -56°; C6-C7-S8-O9 56°; C7-S8-C11-C12 -99° | 13.4 |
| 5 | C1-C2-S3-H23 -160°; C1-C2-C4-N5 173°; C6-C7-S8-O9 -72°; C7-S8-C11-C12 -99° | 14.8 |

### COc1cncc(CO)c1

| conformer | shape | energy above the lowest (kJ/mol) |
| --- | --- | --- |
| 1 | C1-O2-C3-C4 180°; C6-C7-C8-O9 128°; C7-C8-O9-H18 -59° | 0.0 |
| 2 | C1-O2-C3-C4 -1°; C6-C7-C8-O9 -59°; C7-C8-O9-H18 -53° | 3.6 |
| 3 | C1-O2-C3-C4 179°; C6-C7-C8-O9 -161°; C7-C8-O9-H18 -177° | 3.7 |
| 4 | C1-O2-C3-C4 1°; C6-C7-C8-O9 175°; C7-C8-O9-H18 179° | 5.0 |
| 5 | C1-O2-C3-C4 0°; C6-C7-C8-O9 26°; C7-C8-O9-H18 -174° | 7.8 |